Relaxed molecules, calculated positions (Å). Atoms in no particular order

{"atoms": ["H", "C", "H", "O", "O", "C", "H", "Cl", "N", "H", "H", "H", "C", "O"],
 "positions": [[-0.959, -1.806, 1.159], [0.487, -0.281, 0.773], [1.345, -0.934, 0.927], [-0.749, 2.225, 0.471], [-0.338, -1.807, -0.826], [-0.709, -1.111, 0.354], [-1.107, -2.261, -1.175], [2.292, 1.654, 0.17], [-0.263, 1.696, -0.512], [-1.577, -0.472, 0.175], [0.279, 0.249, 1.7], [1.048, 0.268, -1.259], [0.87, 0.719, -0.291], [-0.62, 1.863, -1.667]]}

Bonds of each atom but hydrogen, with their lengths:
C2: H3 1.089, C6 1.515, H11 1.088, C13 1.510
O4: N9 1.218
O5: C6 1.419, H7 0.959
C6: H1 1.092, C2 1.515, O5 1.419, H10 1.093
Cl8: C13 1.763
N9: O4 1.218, C13 1.512, O14 1.220
C13: C2 1.510, Cl8 1.763, N9 1.512, H12 1.083
O14: N9 1.220

Double bond: N9=O14

C13 [C@@H]: H12, Cl8, C2 clockwise seen from N9

SMILES: O=[N+]([O-])[C@@H](Cl)CCO

Atoms in the order of the SMILES: O14, N9, O4, C13, Cl8, C2, C6, O5


{"atoms": ["H", "H", "C", "C", "C", "H", "H", "F", "H", "C", "H", "H", "C", "C", "O"],
 "positions": [[-0.936, -0.825, 1.852], [-1.439, 0.772, 1.284], [0.811, 1.132, -0.018], [-2.109, -0.862, 0.073], [0.227, -0.047, 0.263], [0.337, 2.052, 0.284], [4.039, 1.102, -1.808], [-3.294, -0.999, 0.78], [-1.786, -1.852, -0.239], [-1.077, -0.203, 0.967], [-2.315, -0.252, -0.807], [1.606, -1.064, -0.543], [3.111, 1.113, -1.291], [2.054, 1.169, -0.706], [0.77, -1.235, -0.088]]}

Bonds of each atom but hydrogen, with their lengths:
C3: C5 1.345, H6 1.078, C14 1.421
C4: F8 1.387, H9 1.087, C10 1.516, H11 1.090
C5: C3 1.345, C10 1.490, O15 1.353
F8: C4 1.387
C10: H1 1.091, H2 1.087, C4 1.516, C5 1.490
C13: H7 1.062, C14 1.209
C14: C3 1.421, C13 1.209
O15: C5 1.353, H12 0.967

Double bond: C3=C5
Triple bond: C13#C14

C3=C5 Z: C14 and O15 on the same side

SMILES: C#C/C=C(\O)CCF

Atoms in the order of the SMILES: C13, C14, C3, C5, O15, C10, C4, F8